Geometry and vibrations (calculated, gas phase, Å, at the energy minimum)

CS[C@@]1(C)C[C@@]1(/N=C\c1ncn[nH]1)[C@H](N)CCO, C11H19N5OS:

37
CS[C@@]1(C)C[C@@]1(/N=C\c1ncn[nH]1)[C@H](N)CCO
H 1.7970 0.8183 -2.6554
C -3.4491 0.8919 1.1226
H -0.6511 -3.0060 -0.4277
C -0.7582 1.5073 0.7758
H -1.3078 -1.0668 1.0152
H -1.7660 -0.5246 -1.7809
C 4.8613 0.1905 -0.3403
H -1.1432 3.6018 0.5997
H 0.5402 -2.7065 1.3862
H 2.2399 -1.0214 0.7145
N 0.6819 -1.7044 1.3427
N 4.2670 -0.5669 0.5728
H -3.7299 1.7855 0.5708
C -0.5392 -1.9666 -0.7542
C 0.6601 1.2315 1.2032
N 4.0337 0.7229 -1.2672
S -1.9386 1.1705 2.0678
N 0.3917 0.5861 -1.2315
H -1.9488 2.6219 -0.6343
H -1.7567 -2.1210 -2.5234
C 2.8418 0.2770 -0.8777
H 0.8274 0.8289 2.1929
H -3.3474 0.0429 0.4502
H 5.9245 0.3526 -0.3319
O -2.9769 -1.8540 -0.8648
C -1.0343 2.7369 -0.0533
H 0.3486 -1.9280 -1.3870
H -0.2243 2.9208 -0.7555
C -0.3559 -1.0982 0.4842
H -4.2258 0.6761 1.8533
C -1.7665 -1.5909 -1.5686
C 1.6086 0.5700 -1.6144
H 1.4145 1.9315 0.8709
H 0.5736 -1.3649 2.2914
C 0.0264 0.3533 0.1504
H -3.0928 -2.8041 -0.8099
N 2.9743 -0.4944 0.2134

Vibrational wavenumbers, cm⁻¹: 20, 61, 74, 83, 96, 104, 131, 149, 163, 167, 185, 190, 204, 227, 250, 271, 295, 322, 324, 353, 359, 385, 400, 428, 461, 504, 546, 558, 598, 671, 684, 696, 726, 741, 817, 845, 883, 895, 904, 921, 932, 961, 965, 984, 985, 988, 996, 1007, 1029, 1054, 1064, 1071, 1078, 1103, 1109, 1134, 1148, 1159, 1200, 1214, 1221, 1274, 1298, 1307, 1332, 1347, 1362, 1371, 1383, 1401, 1406, 1414, 1417, 1421, 1436, 1476, 1480, 1481, 1491, 1499, 1501, 1506, 1524, 1610, 1654, 1688, 3014, 3039, 3045, 3048, 3063, 3088, 3118, 3120, 3128, 3128, 3133, 3135, 3141, 3148, 3217, 3272, 3487, 3567, 3845
Zero-point energy: 194.3 kcal/mol
Entropy at 298.15 K (vibrations below 60 cm^-1 counted as 60): 580.2 J/(mol K)
Rotational constants (GHz): 0.617, 0.265, 0.234

CS[C@@]1(C)C[C@]1(/N=C/c1ncn[nH]1)[C@@H](N)CCO, C11H19N5OS:

37
CS[C@@]1(C)C[C@]1(/N=C/c1ncn[nH]1)[C@@H](N)CCO
H 0.4621 3.0930 3.8794
H 0.5607 4.0101 2.3707
H 1.7651 2.7458 2.7295
C -1.2991 0.0900 -1.9914
N -1.5776 -3.9660 2.8125
N -0.1863 -0.7528 0.5996
H -1.8016 0.9236 -1.4957
H -1.7394 -0.8288 -1.5998
O -1.1142 -0.9640 -4.1972
H -2.0677 -2.2567 1.7686
C 0.4138 0.3228 -0.1419
N -1.3298 -2.8574 2.0925
C -0.0086 -2.6975 1.9176
H 2.1517 0.6406 1.2325
S -0.3470 1.7758 2.1022
C 0.3526 1.7073 0.4574
H -2.6199 0.2703 -3.6770
H 0.6309 0.9903 -2.1507
N 0.6475 -3.6834 2.5082
C -1.5510 0.1782 -3.4894
H 2.3672 1.3502 -0.4374
C 1.6850 0.9850 0.3205
C -0.3572 -4.4287 3.0360
H -0.2362 -1.1729 -3.8502
H -0.9960 3.0469 -0.5547
H 0.5710 2.8670 -1.3609
C 0.5768 -1.5870 1.1815
H -1.0706 1.0842 -3.8821
N 0.8557 -1.0534 -2.1693
H -0.1925 -5.3303 3.5981
H 1.8527 -1.0046 -1.9989
C 0.0739 2.9227 -0.3939
H 0.5140 -1.8813 -1.6939
H 0.4439 3.8172 0.1065
C 0.1843 0.1368 -1.6387
H 1.6656 -1.5280 1.1856
C 0.7201 3.0351 2.8246

Vibrational wavenumbers, cm⁻¹: 27, 37, 47, 55, 60, 77, 93, 125, 132, 170, 178, 192, 203, 221, 240, 272, 294, 312, 316, 334, 354, 366, 399, 456, 464, 517, 550, 589, 624, 670, 680, 705, 735, 739, 769, 825, 840, 880, 895, 905, 916, 945, 963, 976, 976, 978, 987, 991, 1003, 1038, 1053, 1062, 1107, 1114, 1130, 1132, 1147, 1174, 1187, 1205, 1247, 1279, 1296, 1299, 1317, 1320, 1326, 1354, 1360, 1393, 1400, 1413, 1429, 1438, 1471, 1473, 1478, 1484, 1489, 1498, 1504, 1510, 1522, 1580, 1655, 1701, 2973, 3041, 3043, 3044, 3066, 3087, 3091, 3094, 3114, 3120, 3127, 3131, 3144, 3215, 3277, 3481, 3569, 3662, 3687
Zero-point energy: 193.9 kcal/mol
Entropy at 298.15 K (vibrations below 60 cm^-1 counted as 60): 601.1 J/(mol K)
Rotational constants (GHz): 0.390, 0.280, 0.187

F[C@@H]1O[C@H]1C1CC1, C5H7FO:

14
F[C@@H]1O[C@H]1C1CC1
H -1.8634 0.9183 -0.2918
H -2.4695 -0.1110 1.0905
C -0.9661 -1.0995 -0.2254
H 1.9227 -0.6450 -1.0700
H -0.1089 -0.5892 1.7512
H 1.0226 1.5707 0.9322
O 0.7404 1.1018 -1.1173
F 3.0005 1.0039 -0.6573
H -1.2370 -2.0885 0.1087
C 0.7883 0.7297 0.2897
C -0.2730 -0.2006 0.7556
C 1.8143 0.3527 -0.6661
H -0.6744 -1.0185 -1.2615
C -1.6967 0.0753 0.3615

Vibrational wavenumbers, cm⁻¹: 87, 166, 207, 327, 420, 543, 602, 780, 791, 828, 857, 920, 986, 1033, 1060, 1082, 1097, 1113, 1133, 1160, 1188, 1209, 1226, 1289, 1352, 1412, 1467, 1507, 1518, 3148, 3151, 3154, 3174, 3180, 3240, 3252
Zero-point energy: 71.0 kcal/mol
Entropy at 298.15 K (vibrations below 60 cm^-1 counted as 60): 335.4 J/(mol K)
Rotational constants (GHz): 8.047, 1.544, 1.535